Distorted molecules, computed forces (kJ/mol/Å, ±0.9) and positions (Å). Atoms in the order of the SMILES, hydrogens last

# C#CC/C=C/CCN

Energy above the relaxed shape: 106.7 kJ/mol

atom Fx Fy Fz x y z
C1 186.8 189.2 434.5 -3.246 -0.805 -1.224
C2 -81.6 -54.7 -301.5 -2.787 -0.333 -0.161
C3 -234.5 -36.3 -46.2 -2.182 0.392 0.996
C4 56.6 -214.1 -642.6 -0.766 0.755 0.881
C5 -334.1 -29.9 228.0 0.017 0.564 -0.273
C6 51.9 316.7 -23.4 1.442 0.880 -0.331
C7 110.1 9.2 463.0 2.279 -0.304 -0.651
N8 -142.7 119.4 -92.7 2.197 -1.195 0.582
H9 -55.5 -61.1 -109.5 -3.667 -1.229 -2.063
H10 33.7 23.4 35.8 -2.386 -0.286 1.828
H11 61.0 -72.6 -14.8 -2.828 1.297 1.189
H12 208.8 177.4 377.5 -0.347 1.082 1.705
H13 63.3 61.0 64.7 -0.499 0.063 -1.133
H14 -17.2 -99.9 79.9 1.600 1.684 -1.135
H15 -33.7 -119.4 -141.0 1.765 1.422 0.643
H16 -72.2 -116.2 -221.5 2.088 -0.746 -1.552
H17 78.4 35.5 -70.4 3.301 -0.011 -0.561
H18 62.5 -126.7 -7.3 2.783 -1.969 0.433
H19 58.7 -0.8 -12.4 1.230 -1.514 0.713

# C[Si](C)(C)c1ccc(-c2ccccc2)o1

Energy above the relaxed shape: 34.9 kJ/mol

atom Fx Fy Fz x y z
C1 -519.4 200.4 177.3 1.102 -1.505 3.788
Si2 -6.5 -1.3 5.9 0.527 -0.104 2.700
C3 3.2 -0.4 0.2 1.759 1.295 2.701
C4 -2.5 0.8 0.1 -1.143 0.524 3.239
C5 -0.4 1.0 0.7 0.391 -0.794 0.975
C6 1.8 -2.9 3.0 0.617 -2.026 0.433
C7 -0.3 -1.5 -2.1 0.335 -1.939 -0.961
C8 -0.6 4.0 2.0 -0.050 -0.651 -1.194
C9 0.2 -0.5 -0.5 -0.461 0.064 -2.394
C10 -0.1 1.5 -0.8 -0.515 -0.598 -3.624
C11 0.6 -2.7 -2.4 -0.905 0.079 -4.771
C12 -0.8 -0.6 -1.7 -1.248 1.427 -4.707
C13 -0.6 2.9 0.3 -1.198 2.090 -3.487
C14 -0.2 -1.1 -0.1 -0.807 1.417 -2.336
O15 0.5 -1.9 -2.2 -0.021 0.054 -0.031
H16 -9.8 2.9 -1.1 1.203 -1.170 4.822
H17 -6.9 6.7 2.7 0.391 -2.333 3.775
H18 542.7 -211.3 -182.4 1.956 -1.839 3.504
H19 -1.5 0.8 0.6 2.750 0.947 2.408
H20 0.0 -0.5 -0.5 1.836 1.749 3.690
H21 -0.4 0.9 -0.9 1.457 2.072 1.997
H22 1.6 1.0 -0.5 -1.876 -0.283 3.273
H23 -0.4 0.3 0.7 -1.511 1.281 2.545
H24 0.2 -0.3 -1.4 -1.089 0.976 4.232
H25 -1.2 1.8 -1.2 0.950 -2.897 0.974
H26 0.3 -0.3 0.0 0.407 -2.725 -1.692
H27 -0.1 -0.3 0.3 -0.248 -1.644 -3.684
H28 -0.1 1.7 2.8 -0.941 -0.446 -5.716
H29 0.4 0.0 0.9 -1.553 1.952 -5.601
H30 0.5 -1.6 0.1 -1.463 3.137 -3.429
H31 0.1 0.5 0.5 -0.768 1.933 -1.389